Heats of reaction, computed (gas phase, 298.15 K, from a machine-learned potential, ±0.03 eV)

reaction	type	heat of reaction (eV)
acetylcyclopropane, CC(=O)C1CC1 + methyl formate, COC=O -> COC(=O)C(=O)C1CC1 + methane, C	reverse of the exchange of groups with methane	-0.033